Computed bond dissociation enthalpy by substituent (isolated molecules, 298.15 K, ±0.5 kcal/mol):

| substituent | molecule | product | bond dissociation enthalpy (kcal/mol) |
| --- | --- | --- | --- |
| dimethylamino | CN(C)c1ccc([Si](C)(C)C)cc1 | CN(C)c1[c]cc([Si](C)(C)C)cc1 + [H] | 110.8 |
| isopropenyl | C=C(C)c1ccc([Si](C)(C)C)cc1 | C=C(C)c1[c]cc([Si](C)(C)C)cc1 + [H] | 111.2 |
| cyclopropyl | C[Si](C)(C)c1ccc(C2CC2)cc1 | C[Si](C)(C)c1c[c]c(C2CC2)cc1 + [H] | 111.5 |
| H | C[Si](C)(C)c1ccccc1 (trimethylsilylbenzene) | C[Si](C)(C)c1c[c]ccc1 + [H] | 112.1 |
| carboxymethyl | C[Si](C)(C)c1ccc(CC(=O)O)cc1 | C[Si](C)(C)c1c[c]c(CC(=O)O)cc1 + [H] | 112.6 |
| hydroxy | C[Si](C)(C)c1ccc(O)cc1 | C[Si](C)(C)c1c[c]c(O)cc1 + [H] | 112.7 |
| propynyl | CC#Cc1ccc([Si](C)(C)C)cc1 | CC#Cc1[c]cc([Si](C)(C)C)cc1 + [H] | 113.3 |
| fluoro | C[Si](C)(C)c1ccc(F)cc1 | C[Si](C)(C)c1c[c]c(F)cc1 + [H] | 114.7 |